**Computed conformers (isolated molecules, atoms numbered as in the SMILES, hydrogens last, ±0.1 kcal/mol)**

CO[C@H]1C[C@@H]1/C=C\F:

conformer: shape | relative energy (kcal/mol)
- 1: C1-O2-C3-C4 83°; C4-C5-C6-C7 145° | 0.00
- 2: C1-O2-C3-C4 -153°; C4-C5-C6-C7 -36° | 0.63
- 3: C1-O2-C3-C4 -153°; C4-C5-C6-C7 -113° | 0.69
- 4: C1-O2-C3-C4 82°; C4-C5-C6-C7 -33° | 0.98
- 5: C1-O2-C3-C4 82°; C4-C5-C6-C7 34° | 1.10

17
CO[C@H]1C[C@@H]1/C=C\F conformer 1, 0.00 kcal/mol
C 0.59 -0.09 2.82
O 0.14 0.62 1.68
C 0.41 -0.07 0.51
C -0.53 -1.15 0.08
C -0.50 0.19 -0.64
C 0.06 0.27 -2.00
C -0.38 1.06 -2.96
F -1.42 1.90 -2.77
H 0.32 0.50 3.69
H 0.11 -1.07 2.88
H 1.67 -0.23 2.79
H 1.47 -0.21 0.30
H -1.39 -1.33 0.71
H -0.14 -2.01 -0.45
H -1.32 0.86 -0.42
H 0.89 -0.38 -2.26
H 0.02 1.12 -3.96

17
CO[C@H]1C[C@@H]1/C=C\F conformer 2, 0.63 kcal/mol
C 2.15 1.40 -0.06
O 1.72 0.44 0.88
C 0.68 -0.34 0.38
C -0.26 -0.90 1.37
C -0.72 0.23 0.46
C -1.73 0.02 -0.60
C -1.90 -1.05 -1.37
F -1.12 -2.15 -1.26
H 2.96 1.96 0.40
H 2.52 0.91 -0.97
H 1.34 2.08 -0.33
H 0.93 -0.92 -0.50
H -0.08 -0.64 2.40
H -0.66 -1.89 1.19
H -0.77 1.19 0.94
H -2.42 0.83 -0.80
H -2.65 -1.16 -2.13

17
CO[C@H]1C[C@@H]1/C=C\F conformer 3, 0.69 kcal/mol
C 1.64 0.82 1.55
O 1.85 -0.15 0.54
C 0.83 -0.12 -0.40
C 0.55 -1.39 -1.12
C -0.44 -0.86 -0.10
C -1.76 -0.36 -0.55
C -2.17 0.90 -0.48
F -1.41 1.88 0.04
H 1.61 1.83 1.12
H 0.70 0.64 2.08
H 2.47 0.75 2.24
H 0.74 0.82 -0.95
H 1.14 -2.24 -0.83
H 0.28 -1.33 -2.16
H -0.44 -1.40 0.84
H -2.47 -1.06 -0.98
H -3.13 1.27 -0.82

17
CO[C@H]1C[C@@H]1/C=C\F conformer 4, 0.98 kcal/mol
C 1.25 -2.26 1.03
O 0.68 -1.02 1.38
C 0.35 -0.27 0.25
C -0.93 -0.57 -0.45
C -0.78 0.68 0.41
C -0.76 2.04 -0.16
C -0.27 2.43 -1.33
F 0.30 1.57 -2.19
H 0.57 -2.84 0.40
H 2.19 -2.12 0.49
H 1.45 -2.80 1.95
H 1.20 0.04 -0.35
H -1.54 -1.35 -0.03
H -0.98 -0.44 -1.52
H -1.26 0.61 1.38
H -1.19 2.84 0.44
H -0.28 3.44 -1.70

CC(C)(C)c1ncncc1S(=O)(=O)Nc1ccccc1:

- 1: C1-C2-C5-N6 -131°; C9-C10-S11-O12 -150°; C10-S11-N14-C15 -54°; S11-N14-C15-C16 117° | 0.00
- 2: C1-C2-C5-N6 12°; C9-C10-S11-O12 150°; C10-S11-N14-C15 57°; S11-N14-C15-C16 -112° | 0.02
- 3: C1-C2-C5-N6 -22°; C9-C10-S11-O12 93°; C10-S11-N14-C15 -60°; S11-N14-C15-C16 -23° | 1.92
- 4: C1-C2-C5-N6 -132°; C9-C10-S11-O12 -15°; C10-S11-N14-C15 -77°; S11-N14-C15-C16 -87° | 2.75

COC[C@H](N)c1ccc(F)cc1:

- 1: C1-O2-C3-C4 177°; O2-C3-C4-N5 -61°; C3-C4-N5-H19 55°; C3-C4-C6-C7 83° | 0.00
- 2: C1-O2-C3-C4 -77°; O2-C3-C4-N5 -58°; C3-C4-N5-H19 49°; C3-C4-C6-C7 84° | 1.22
- 3: C1-O2-C3-C4 -176°; O2-C3-C4-N5 61°; C3-C4-N5-H19 -172°; C3-C4-C6-C7 74° | 1.80
- 4: C1-O2-C3-C4 -174°; O2-C3-C4-N5 -172°; C3-C4-N5-H19 66°; C3-C4-C6-C7 -94° | 1.93
- 5: C1-O2-C3-C4 179°; O2-C3-C4-N5 -57°; C3-C4-N5-H19 -68°; C3-C4-C6-C7 178° | 2.45

Cn1ncc(F)c1/C(F)=N/O:

- 1: C5-C7-C8-F9 1°; C8-N10-O11-H16 -180° | 0.00
- 2: C5-C7-C8-F9 -173°; C8-N10-O11-H16 179° | 1.33
- 3: C5-C7-C8-F9 0°; C8-N10-O11-H16 0° | 1.59
- 4: C5-C7-C8-F9 -179°; C8-N10-O11-H16 0° | 4.42

16
Cn1ncc(F)c1/C(F)=N/O conformer 1, 0.00 kcal/mol
C 0.72 -1.49 1.01
N 0.91 -0.16 0.47
N 2.07 0.46 0.69
C 1.97 1.65 0.09
C 0.72 1.77 -0.51
F 0.27 2.82 -1.20
C 0.04 0.59 -0.26
C -1.29 0.20 -0.66
F -1.93 1.11 -1.38
N -1.82 -0.92 -0.36
O -3.11 -1.03 -0.88
H 1.64 -1.74 1.53
H 0.52 -2.20 0.21
H -0.12 -1.50 1.70
H 2.78 2.35 0.11
H -3.37 -1.90 -0.57

16
Cn1ncc(F)c1/C(F)=N/O conformer 2, 1.33 kcal/mol
C 1.98 -0.30 0.96
N 0.85 -0.80 0.19
N 0.87 -2.07 -0.20
C -0.27 -2.27 -0.87
C -1.01 -1.09 -0.90
F -2.19 -0.91 -1.47
C -0.27 -0.14 -0.21
C -0.57 1.25 0.06
F 0.41 1.95 0.63
N -1.70 1.76 -0.23
O -1.75 3.11 0.09
H 2.64 -1.15 1.10
H 1.66 0.08 1.92
H 2.50 0.48 0.41
H -0.51 -3.23 -1.30
H -2.63 3.35 -0.19

16
Cn1ncc(F)c1/C(F)=N/O conformer 3, 1.59 kcal/mol
C 0.03 -1.47 1.41
N 0.36 -1.01 0.07
N 1.01 -1.84 -0.76
C 1.19 -1.16 -1.89
C 0.65 0.12 -1.77
F 0.64 1.07 -2.69
C 0.11 0.20 -0.49
C -0.56 1.30 0.15
F -0.68 2.39 -0.62
N -1.03 1.28 1.33
O -1.64 2.43 1.76
H 0.39 -2.49 1.47
H -1.05 -1.44 1.56
H 0.50 -0.85 2.15
H 1.69 -1.61 -2.73
H -1.60 3.08 1.04

16
Cn1ncc(F)c1/C(F)=N/O conformer 4, 4.42 kcal/mol
C 1.96 -0.73 -0.34
N 0.89 -0.36 0.57
N 1.08 -0.52 1.88
C -0.04 -0.13 2.47
C -0.97 0.28 1.52
F -2.19 0.73 1.74
C -0.36 0.12 0.29
C -0.87 0.39 -1.04
F -0.03 0.12 -2.06
N -2.04 0.85 -1.25
O -2.37 1.05 -2.57
H 1.66 -1.53 -0.99
H 2.78 -1.05 0.30
H 2.27 0.13 -0.93
H -0.14 -0.15 3.54
H -1.62 0.79 -3.12

Cn1ncc(F)c1/C(F)=N\O:

- 1: C5-C7-C8-F9 140°; C8-N10-O11-H16 179° | 0.00
- 2: C5-C7-C8-F9 48°; C8-N10-O11-H16 175° | 0.19

16
Cn1ncc(F)c1/C(F)=N\O conformer 1, 0.00 kcal/mol
C -0.31 1.27 1.80
N 0.13 1.00 0.45
N 0.47 2.01 -0.34
C 0.82 1.47 -1.51
C 0.69 0.08 -1.44
F 0.99 -0.78 -2.40
C 0.24 -0.21 -0.17
C -0.06 -1.47 0.49
F 0.33 -1.55 1.76
N -0.64 -2.50 0.04
O -1.08 -2.31 -1.27
H -1.24 0.74 2.01
H 0.44 0.98 2.52
H -0.48 2.34 1.86
H 1.15 2.08 -2.33
H -1.47 -3.16 -1.48

16
Cn1ncc(F)c1/C(F)=N\O conformer 2, 0.19 kcal/mol
C -1.73 0.31 -0.64
N -0.56 0.66 0.13
N -0.43 1.90 0.60
C 0.72 1.92 1.29
C 1.30 0.66 1.27
F 2.44 0.29 1.84
C 0.48 -0.15 0.51
C 0.62 -1.55 0.18
F 0.90 -2.34 1.21
N 0.55 -2.15 -0.94
O 0.33 -1.24 -1.98
H -1.57 0.55 -1.69
H -1.92 -0.75 -0.54
H -2.56 0.88 -0.24
H 1.06 2.82 1.77
H 0.37 -1.81 -2.75

Oc1ccc(CCCc2conn2)c2nccnc12:

- 1: H20-O1-C2-C3 -179°; C4-C5-C6-C7 110°; C5-C6-C7-C8 -50°; C6-C7-C8-C9 81°; C7-C8-C9-C10 -124°; hydrogen bond O1-H···N18 2.11 Å | 0.00
- 2: H20-O1-C2-C3 180°; C4-C5-C6-C7 101°; C5-C6-C7-C8 -65°; C6-C7-C8-C9 -66°; C7-C8-C9-C10 -95°; hydrogen bond O1-H···N18 2.12 Å | 0.84
- 3: H20-O1-C2-C3 180°; C4-C5-C6-C7 -78°; C5-C6-C7-C8 -60°; C6-C7-C8-C9 -65°; C7-C8-C9-C10 -27°; hydrogen bond O1-H···N18 2.12 Å | 1.37
- 4: H20-O1-C2-C3 180°; C4-C5-C6-C7 62°; C5-C6-C7-C8 64°; C6-C7-C8-C9 66°; C7-C8-C9-C10 -115°; hydrogen bond O1-H···N18 2.12 Å | 1.41
- 5: H20-O1-C2-C3 180°; C4-C5-C6-C7 -104°; C5-C6-C7-C8 62°; C6-C7-C8-C9 -179°; C7-C8-C9-C10 -111°; hydrogen bond O1-H···N18 2.12 Å | 1.62